Deprotonation enthalpies of NC(=O)[SiH2]Cc1ccc([N+](=O)[O-])cc1, computed (isolated molecules, 298.15 K, ±2 kJ/mol)

ion formed: atom; deprotonation enthalpy (kJ/mol)
[NH-]C(=O)[SiH2]Cc1ccc([N+](=O)[O-])cc1: N; 1437.8